Torsional energies, calculated (gas phase, the rest relaxed at each angle, atoms numbered as in the SMILES, hydrogens last, from a machine-learned potential, ±0.1 kcal/mol)

CC1(c2ccncc2)OCCO1:

C1-C2-C3-C4 angle (degrees),energy (kcal/mol)
-150,2.5
-120,0.7
-90,0.0
-60,0.7
-30,2.7
0,3.5
30,2.7
60,0.7
90,0.0
120,0.7
150,2.5
180,3.5

COC(=O)c1cc(=O)[nH]c(=O)[nH]1:

O2-C3-C5-C6 angle (degrees),energy (kcal/mol)
-150,2.8
-120,6.3
-90,8.3
-60,5.3
-30,1.5
0,0.0
30,1.5
60,5.3
90,8.3
120,6.3
150,2.8
180,1.5

N#CCCC#N:

C2-C3-C4-C5 angle (degrees),energy (kcal/mol)
-150,1.6
-120,3.4
-90,1.9
-60,1.0
-30,3.4
0,5.5
30,3.4
60,1.0
90,1.9
120,3.4
150,1.6
180,0.0

C=CCC=C=O:

C1-C2-C3-C4 angle (degrees),energy (kcal/mol)
-150,1.1
-120,0.0
-90,1.0
-60,2.4
-30,0.7
0,0.1
30,0.7
60,2.4
90,1.0
120,0.0
150,1.1
180,2.4

CC(=O)c1cccc2ccccc12:

C1-C2-C4-C5 angle (degrees),energy (kcal/mol)
-150,2.1
-120,2.0
-90,2.5
-60,1.2
-30,0.1
0,0.1
30,0.1
60,1.2
90,2.5
120,2.0
150,2.1
180,3.5